Computed bonds broken and formed (gas phase, 298.15 K, bond dissociation enthalpies in kcal/mol, ±0.6 kcal/mol)

C#CC1CC(C(=O)O)OC1=O + C (methane) -> C#CC1CC(C)OC1=O + O=CO (formic acid)
Broken: C-C in C#CC1CC(C(=O)O)OC1=O 87.5, C-H in C (methane) 104.7
Formed: C-C in C#CC1CC(C)OC1=O 90.5, C-H in O=CO (formic acid) 98.4
ΔH = 192.2 - 188.9 = 3.3 kcal/mol

COCNS(=O)(=O)c1cccc(C(=O)OC)c1 + Cl (hydrogen chloride) -> COC(=O)c1cccc(S(=O)(=O)NCCl)c1 + CO (methanol)
Broken: C-O in COCNS(=O)(=O)c1cccc(C(=O)OC)c1 85.0, Cl-H in Cl (hydrogen chloride) 103.0
Formed: C-Cl in COC(=O)c1cccc(S(=O)(=O)NCCl)c1 80.4, O-H in CO (methanol) 104.7
ΔH = 188.0 - 185.1 = 2.9 kcal/mol